**Computed bond dissociation enthalpies (gas phase, 298.15 K, ±2 kJ/mol)**

**c1cnc2c[nH]cc2c1**

| bond | radicals formed | bond dissociation enthalpy (kJ/mol) |
| --- | --- | --- |
| N-H | C1=c2cccnc2=C[N]1 + [H] (hydrogen atom) | 345 |
| C-H | [c]1ccc2c[nH]cc2n1 + [H] (hydrogen atom) | 443 |
| C-H | [c]1ccnc2c[nH]cc12 + [H] (hydrogen atom) | 466 |
| C-H | [c]1cnc2c[nH]cc2c1 + [H] (hydrogen atom) | 474 |
| C-H | [c]1[nH]cc2ncccc12 + [H] (hydrogen atom) | 499 |
| C-H | [c]1[nH]cc2cccnc12 + [H] (hydrogen atom) | 506 |

**C=C(C)C=C(N)C1CC1**

| bond | radicals formed | bond dissociation enthalpy (kJ/mol) |
| --- | --- | --- |
| N-H | C=C(C)C=C([NH])C1CC1 + [H] (hydrogen atom) | 348 |
| C-C | C=[C]C=C(N)C1CC1 + [CH3] (methyl radical) | 369 |
| C-H | [CH2]C(=C)C=C(N)C1CC1 + [H] (hydrogen atom) | 373 |
| C-H | C=C(C)C=C(N)[C]1CC1 + [H] (hydrogen atom) | 394 |
| C-N | C=C(C)C=[C]C1CC1 + [NH2] (amino radical) | 412 |
| C-H | C=C(C)[C]=C(N)C1CC1 + [H] (hydrogen atom) | 439 |
| C-C | C=C(C)C=[C]N + [CH]1CC1 | 446 |
| C-H | C=C(C)C=C(N)C1[CH]C1 + [H] (hydrogen atom) | 455 |
| C-H | [CH]=C(C)C=C(N)C1CC1 + [H] (hydrogen atom) | 458 |
| C-C | C=[C]C + [CH]=C(N)C1CC1 | 478 |